Effects of one substituent (calculated, gas phase, 298.15 K, from a machine-learned potential, ±2 kJ/mol)

Bond dissociation enthalpy

| substituent | molecule | product | bond dissociation enthalpy (kJ/mol) |
| --- | --- | --- | --- |
| H | N#CCOC(=O)c1ccccc1 | N#CCOC(=O)c1[c]cccc1 + [H] | 477 |
| hydroxy | N#CCOC(=O)c1cccc(O)c1 | N#CCOC(=O)c1[c]c(O)ccc1 + [H] | 480 |
| carboxy | N#CCOC(=O)c1cccc(C(=O)O)c1 | N#CCOC(=O)c1[c]c(C(=O)O)ccc1 + [H] | 482 |
| methylsulfonyl | CS(=O)(=O)c1cccc(C(=O)OCC#N)c1 | CS(=O)(=O)c1[c]c(C(=O)OCC#N)ccc1 + [H] | 483 |
| nitro | N#CCOC(=O)c1cccc([N+](=O)[O-])c1 | N#CCOC(=O)c1[c]c([N+](=O)[O-])ccc1 + [H] | 488 |

| substituent | molecule | product | bond dissociation enthalpy (kJ/mol) |
| --- | --- | --- | --- |
| ethynyl | C#CCCCCC(C)(C)C | C#C[CH2] + [CH2]CCC(C)(C)C | 330 |
| carbamoyl | CC(C)(C)CCCCC(N)=O | [CH2]CCC(C)(C)C + [CH2]C(N)=O | 362 |
| ethyl | CCCCCCC(C)(C)C | [CH2]CC + [CH2]CCC(C)(C)C | 372 |
| H | CCCCC(C)(C)C | [CH3] + [CH2]CCC(C)(C)C | 374 |
| benzyl | CC(C)(C)CCCCCc1ccccc1 | [CH2]CCC(C)(C)C + [CH2]Cc1ccccc1 | 375 |

Deprotonation enthalpy

| substituent | molecule | product | deprotonation enthalpy (kJ/mol) |
| --- | --- | --- | --- |
| nitro | C=CCCCCC[N+](=O)[O-] | C=CCCCC[CH-][N+](=O)[O-] | 1483 |
| acetyl | C=CCCCCCC(C)=O | C=CCCCC[CH-]C(C)=O | 1529 |
| methylsulfonyl | C=CCCCCCS(C)(=O)=O | C=CCCCC[CH-]S(C)(=O)=O | 1530 |
| carboxy | C=CCCCCCC(=O)O | C=CCCCC[CH-]C(=O)O | 1539 |
| cyano | C=CCCCCCC#N | C=CCCCC[CH-]C#N | 1565 |